Reaction energies, calculated (isolated molecules, 298.15 K, ±0.7 kcal/mol):

reaction: reaction enthalpy (kcal/mol)
CC(=O)CCCC(O)O + Cl → CC(=O)CCCC(O)Cl + O: 2.2
O=C(CCl)CCCC(O)Cl + Cl → CC(=O)CCCC(O)Cl + ClCl: 23.6
CC(=O)CCC=CCl + O → CC(=O)CCCC(O)Cl: -13.8
CC(=O)CCCC(=O)Cl + [H][H] → CC(=O)CCCC(O)Cl: -10.6
CC(O)(O)CCCC(O)Cl → CC(=O)CCCC(O)Cl + O: 3.8
CC(O)CCCC(O)Cl → CC(=O)CCCC(O)Cl + [H][H]: 13.8
CCCCC(C)=O + OCCl → CC(=O)CCCC(O)Cl + C: -9.0
CC(CCCC(O)Cl)=NO + O → CC(=O)CCCC(O)Cl + NO: 10.8
COC(=O)N1CCC(Br)CC1=O + O → O=C(O)N1CCC(Br)CC1=O + CO: -3.1
O=C(O)N1CC(Cl)C(Br)CC1=O + Cl → O=C(O)N1CCC(Br)CC1=O + ClCl: 28.5
O=C(O)N1CCC(Br)C(Cl)C1=O + Cl → O=C(O)N1CCC(Br)CC1=O + ClCl: 22.7
O=C(O)N1CCC(Cl)CC1=O + Br → O=C(O)N1CCC(Br)CC1=O + Cl: -1.8
O=C(O)N1CC=CCC1=O + Br → O=C(O)N1CCC(Br)CC1=O: -15.7
CNC(=O)N1CCC(Br)CC1=O + O → O=C(O)N1CCC(Br)CC1=O + CN: 7.4
O=C(O)N1CCC=CC1=O + Br → O=C(O)N1CCC(Br)CC1=O: -13.7
NC1CCN(C(=O)O)C(=O)C1 + Br → O=C(O)N1CCC(Br)CC1=O + N: -3.1
CC(C)(C)CC(C)(C)C + CCC → CC(C)C(C)(C)CC(C)(C)C + C: -0.5
CC(C)C(C)(C)C(Cl)C(C)(C)C + Cl → CC(C)C(C)(C)CC(C)(C)C + ClCl: 26.8
CC(C)C(C)(C)CC(C)(C)CCl + Cl → CC(C)C(C)(C)CC(C)(C)C + ClCl: 29.7
CC + CCC(C)(C)CC(C)(C)C → CC(C)C(C)(C)CC(C)(C)C + C: -1.7
CSSCCC(C)(O)C#N → CSSCCC(C)=O + C#N: 9.2
CSSCCC(C)O → CSSCCC(C)=O + [H][H]: 12.8
CN=C(C)CCSSC + O → CSSCCC(C)=O + CN: -0.7
CC(=O)CCS + CS → CSSCCC(C)=O + [H][H]: 3.8
CSSCCC(C)(O)O → CSSCCC(C)=O + O: 5.1
CSSCCC(=O)CCl + Cl → CSSCCC(C)=O + ClCl: 24.6
CC + CSSCCC=O → CSSCCC(C)=O + C: -11.3
COC(C)(O)CCSSC → CSSCCC(C)=O + CO: 7.5
C#N + CC1CCCC(CN)C1 → N#CC1CCCC(CN)C1 + C: -10.2
CC1CCCC(C#N)C1 + CN → N#CC1CCCC(CN)C1 + C: -4.5
NCC1CCCC(C(N)=O)C1 → N#CC1CCCC(CN)C1 + O: 16.0
N#CC1CCCC(C(N)Cl)C1 + Cl → N#CC1CCCC(CN)C1 + ClCl: 35.3
N#CC1CCC(Cl)C(CN)C1 + Cl → N#CC1CCCC(CN)C1 + ClCl: 31.4
CCC(=O)Nc1cccc(C(=O)O)c1 + N → CCC(=O)Nc1cccc(C(N)=O)c1 + O: -0.3
CC(Cl)C(=O)Nc1cccc(C(N)=O)c1 + Cl → CCC(=O)Nc1cccc(C(N)=O)c1 + ClCl: 29.8
CCC(=O)Nc1cc(C(N)=O)cc([N+](=O)[O-])c1 + O → CCC(=O)Nc1cccc(C(N)=O)c1 + O[N+](=O)[O-]: 29.4
NC(=O)c1cccc(NC(=O)CCCl)c1 + Cl → CCC(=O)Nc1cccc(C(N)=O)c1 + ClCl: 28.2
CCC(=O)O + NC(=O)c1cccc(N)c1 → CCC(=O)Nc1cccc(C(N)=O)c1 + O: -1.5
CC + CC(=O)Nc1cccc(C(N)=O)c1 → CCC(=O)Nc1cccc(C(N)=O)c1 + C: -2.8
CCC(=O)Nc1cc(Cl)cc(C(N)=O)c1 + Cl → CCC(=O)Nc1cccc(C(N)=O)c1 + ClCl: 28.9
CCC(=O)Nc1cccc(C(N)=O)c1[N+](=O)[O-] + O → CCC(=O)Nc1cccc(C(N)=O)c1 + O[N+](=O)[O-]: 24.6
CC + CC(C)c1coc(S)n1 → CC(C)(C)c1coc(S)n1 + C: -5.5
CC(C)(C)c1nc(S)oc1[N+](=O)[O-] + O → CC(C)(C)c1coc(S)n1 + O[N+](=O)[O-]: 20.9
CC(C)(CCl)c1coc(S)n1 + Cl → CC(C)(C)c1coc(S)n1 + ClCl: 28.7
CC(C)(C)c1nc(S)oc1Cl + Cl → CC(C)(C)c1coc(S)n1 + ClCl: 23.4
CC(=O)O + Oc1cc(C(F)(F)F)[nH]n1 → CC(=O)Oc1cc(C(F)(F)F)[nH]n1 + O: 4.2
O=C(CCl)Oc1cc(C(F)(F)F)[nH]n1 + Cl → CC(=O)Oc1cc(C(F)(F)F)[nH]n1 + ClCl: 22.3
CC(=O)Oc1n[nH]c(C(F)(F)F)c1Cl + Cl → CC(=O)Oc1cc(C(F)(F)F)[nH]n1 + ClCl: 23.8
CC(=O)Oc1cc(C)[nH]n1 + FC(F)F → CC(=O)Oc1cc(C(F)(F)F)[nH]n1 + C: -0.9
CC(=O)Oc1n[nH]c(C(F)(F)F)c1[N+](=O)[O-] + O → CC(=O)Oc1cc(C(F)(F)F)[nH]n1 + O[N+](=O)[O-]: 22.4
CC + CN1CCC(C2CC2)CC1=O → CCN1CCC(C2CC2)CC1=O + C: -4.4
CCN1CC(Cl)C(C2CC2)CC1=O + Cl → CCN1CCC(C2CC2)CC1=O + ClCl: 30.4
CCN1CCC(C(C)C)CC1=O → CCN1CCC(C2CC2)CC1=O + [H][H]: 36.2
CCCC1CCN(CC)C(=O)C1 → CCN1CCC(C2CC2)CC1=O + [H][H]: 35.5
CCN1CCC(Cl)(C2CC2)CC1=O + Cl → CCN1CCC(C2CC2)CC1=O + ClCl: 32.4
CSC1CCC(=O)C(c2cccc([N+](=O)[O-])c2)C1 + O → CSC1CCC(=O)C(c2ccccc2)C1 + O[N+](=O)[O-]: 31.0
CSC1CCC(=O)C(c2ccccc2)C1Cl + Cl → CSC1CCC(=O)C(c2ccccc2)C1 + ClCl: 28.3
CS(=O)C1CCC(=O)C(c2ccccc2)C1 + O → CSC1CCC(=O)C(c2ccccc2)C1 + OO: 51.7
CSC1CCC(=O)C(c2ccccc2Cl)C1 + Cl → CSC1CCC(=O)C(c2ccccc2)C1 + ClCl: 30.0
COC1(O)CCC(SC)CC1c1ccccc1 → CSC1CCC(=O)C(c2ccccc2)C1 + CO: 12.3
CSC1CCC(O)(C#N)C(c2ccccc2)C1 → CSC1CCC(=O)C(c2ccccc2)C1 + C#N: 15.1
CSC1CCC(=O)C(c2ccc([N+](=O)[O-])cc2)C1 + O → CSC1CCC(=O)C(c2ccccc2)C1 + O[N+](=O)[O-]: 31.1
CSC1CCC(=O)C(c2cccc(Cl)c2)C1 + Cl → CSC1CCC(=O)C(c2ccccc2)C1 + ClCl: 29.7
FC(F)(F)CC(Cl)(Cl)CCBr + Cl → FC(F)(F)CC(Cl)CCBr + ClCl: 23.6
FC(F)(F)C=CCCBr + Cl → FC(F)(F)CC(Cl)CCBr: -16.8
NCCC(Cl)CC(F)(F)F + Br → FC(F)(F)CC(Cl)CCBr + N: -5.4
C=CC(Cl)CC(F)(F)F + Br → FC(F)(F)CC(Cl)CCBr: -18.0
FC(F)(F)CC=CCBr + Cl → FC(F)(F)CC(Cl)CCBr: -14.0
CCC(F)(F)F + ClCCCBr → FC(F)(F)CC(Cl)CCBr + C: -1.8
FC(F)(F)CC(Cl)CCCl + Br → FC(F)(F)CC(Cl)CCBr + Cl: -2.2
CBr + CCC(Cl)CC(F)(F)F → FC(F)(F)CC(Cl)CCBr + C: -4.0
O=CCC(=O)N(CS)CCl + Cl → CN(CS)C(=O)CC=O + ClCl: 29.3
COC(O)CC(=O)N(C)CS → CN(CS)C(=O)CC=O + CO: 14.1
CC(=O)N(C)CS + CC=O → CN(CS)C(=O)CC=O + C: -0.4
CN(C(=O)CC=O)C(S)Cl + Cl → CN(CS)C(=O)CC=O + ClCl: 26.1
CN(CS)C(=O)CC(O)O → CN(CS)C(=O)CC=O + O: 9.0
CN=CCC(=O)N(C)CS + O → CN(CS)C(=O)CC=O + CN: 6.2
CCC=O + CN(C=O)CS → CN(CS)C(=O)CC=O + C: -4.7
CN(CS)C(=O)CC(O)C#N → CN(CS)C(=O)CC=O + C#N: 16.7